## Calculated isomers (isolated molecules, 298.15 K, machine-learned potential, ±0.2 kcal/mol)

### C7H12BrClFN

isomer	enthalpy above the lowest of these (kcal/mol)
CC[C@@H]1C[C@@H](F)NC[C@]1(Cl)Br	0.0
CC[C@@H]1C[C@@H](F)NC[C@@]1(Cl)Br	0.1
CC[C@@H]1C[C@H](F)NC[C@]1(Cl)Br	3.1
CC[C@@H]1C[C@H](F)NC[C@@]1(Cl)Br	3.1

### C9H10N2O2

isomer	enthalpy above the lowest of these (kcal/mol)
O=[N+]([O-])/C=N/CCc1ccccc1	0.0
O=[N+]([O-])/C=N\CCc1ccccc1	1.6